Calculated tautomeric equilibria (gas phase, 298.15 K, machine-learned potential, ±0.5 kcal/mol)

| tautomer A | tautomer B | ΔH (A to B) (kcal/mol) | ΔG (A to B) (kcal/mol) | B at equilibrium (%) |
| --- | --- | --- | --- | --- |
| O=C(OCC(F)F)c1nncc2n[nH]nc12 | O=C(OCC(F)F)c1nncc2nn[nH]c12 | -6.1 | -5.9 | >99 |
| O=C(OCC(F)F)C1N=NC=C2N=NN=C21 | O=C(OCC(F)F)c1nncc2nn[nH]c12 | -50.2 | -49.4 | >99 |
| O=C(OCC(F)F)c1nncc2[nH]nnc12 | O=C(OCC(F)F)c1nncc2nn[nH]c12 | -7.0 | -6.9 | >99 |
| CC(=O)OC=C(O)C(=O)O | CC(=O)OCC(=O)C(=O)O | -3.0 | -3.0 | >99 |
| C=C(O)OCC(=O)C(=O)O | CC(=O)OCC(=O)C(=O)O | -27.7 | -27.9 | >99 |
| C=C(O)OC=C(O)C(=O)O | CC(=O)OCC(=O)C(=O)O | -29.1 | -29.6 | >99 |
| C=C(O)NCCC(CO)CCN | CC(=O)NCCC(CO)CCN | -24.8 | -26.5 | >99 |
| CC(O)=NCCC(CO)CCN | CC(=O)NCCC(CO)CCN | -11.7 | -13.8 | >99 |
| C=Cc1ccc(=O)[nH]n1 | C=Cc1ccc(O)nn1 | 6.4 | 6.4 | <1 |
| CC=C1C=CC(=O)N=N1 | C=Cc1ccc(O)nn1 | -19.2 | -18.7 | >99 |
| C#Cc1cccc(NC(=C)O)c1CO | C#Cc1cccc(NC(C)=O)c1CO | -24.4 | -25.1 | >99 |
| C#Cc1cccc(N=C(C)O)c1CO | C#Cc1cccc(NC(C)=O)c1CO | -10.9 | -10.7 | >99 |
| CSC=C(O)c1cccc(CN)c1 | CSCC(=O)c1cccc(CN)c1 | -6.6 | -6.6 | >99 |
| N#CC1=NC(=C(O)O)C=N1 | N#Cc1nc(C(=O)O)c[nH]1 | -21.9 | -22.0 | >99 |
| N#Cc1ncc(C(=O)O)[nH]1 | N#Cc1nc(C(=O)O)c[nH]1 | 1.1 | 1.3 | 10 |
| N#CC1=NC(C(=O)O)C=N1 | N#Cc1nc(C(=O)O)c[nH]1 | -24.5 | -24.1 | >99 |
| C#CC=C(O)CC(=O)OC | C#CCC(=O)CC(=O)OC | -3.5 | -4.1 | >99 |
| C#CCC(O)=CC(=O)OC | C#CCC(=O)CC(=O)OC | 2.1 | 1.3 | 10 |
| C#CC=C(O)C=C(O)OC | C#CCC(=O)CC(=O)OC | -20.3 | -20.9 | >99 |
| C#CCC(=O)C=C(O)OC | C#CCC(=O)CC(=O)OC | -7.1 | -8.3 | >99 |